**Acidities (computed, isolated molecules, 298.15 K, ±0.5 kcal/mol)**

CC(C)CC=CCS(C)(=O)=O

| ion formed | atom | deprotonation enthalpy (kcal/mol) |
| --- | --- | --- |
| CC(C)CC=C[CH-]S(C)(=O)=O | C | 354.3 |
| [CH2-]S(=O)(=O)CC=CCC(C)C | C | 365.2 |

CC(C)CC=CC[N+](=O)[O-]

| ion formed | atom | deprotonation enthalpy (kcal/mol) |
| --- | --- | --- |
| CC(C)CC=C[CH-][N+](=O)[O-] | C | 343.8 |

CC=CCC(=O)OO

| ion formed | atom | deprotonation enthalpy (kcal/mol) |
| --- | --- | --- |
| CC=C[CH-]C(=O)OO | C | 346.5 |
| CC=CCC(=O)O[O-] | O | 353.5 |